Deprotonation enthalpies (computed, gas phase, 298.15 K, from a machine-learned potential, ±0.5 kcal/mol):

CC(=O)NCNCF

ion formed: atom; deprotonation enthalpy (kcal/mol)
CC(=O)[N-]CNCF: N; 355.5
[CH2-]C(=O)NCNCF: C; 372.0

CNCNCOc1sccc1CCl

C[N-]CNCOc1sccc1CCl: N; 378.9

CS(=O)(=O)c1cc[nH]n1

CS(=O)(=O)c1cc[n-]n1: N; 333.8
[CH2-]S(=O)(=O)c1cc[nH]n1: C; 367.0

O=CCC(=O)Nc1cccc(S)c1

O=C[CH-]C(=O)Nc1cccc(S)c1: C; 326.8
O=CCC(=O)Nc1cccc([S-])c1: S; 334.9
O=CCC(=O)[N-]c1cccc(S)c1: N; 337.9